# Bond strengths (calculated, gas phase, 298.15 K, some bonds left out, machine-learned potential, ±0.6 kcal/mol)

## CC(C)C1CCCC(Cc2ccccc2)O1

| bond | radicals formed | bond dissociation enthalpy (kcal/mol) |
| --- | --- | --- |
| C-C | [CH3] (methyl radical) + C[CH]C1CCCC(Cc2ccccc2)O1 | 89.3 |
| C-C | C[CH]C (isopropyl radical) + [CH]1CCCC(Cc2ccccc2)O1 | 86.6 |
| C-C | CC(C)C1CCC[CH]O1 + [CH2]c1ccccc1 (benzyl radical) | 77.2 |
| C-C | [CH2]C1CCCC(C(C)C)O1 + [c]1ccccc1 (phenyl radical) | 104.6 |
| C-H | [CH2]C(C)C1CCCC(Cc2ccccc2)O1 + [H] (hydrogen atom) | 102.3 |
| C-H | C[C](C)C1CCCC(Cc2ccccc2)O1 + [H] (hydrogen atom) | 98.0 |
| C-H | CC(C)[C]1CCCC(Cc2ccccc2)O1 + [H] (hydrogen atom) | 96.0 |
| C-H | CC(C)C1[CH]CCC(Cc2ccccc2)O1 + [H] (hydrogen atom) | 100.2 |
| C-H | CC(C)C1C[CH]CC(Cc2ccccc2)O1 + [H] (hydrogen atom) | 99.2 |
| C-H | CC(C)C1CC[CH]C(Cc2ccccc2)O1 + [H] (hydrogen atom) | 100.9 |
| C-H | CC(C)C1CCC[C](Cc2ccccc2)O1 + [H] (hydrogen atom) | 95.3 |
| C-H | CC(C)C1CCCC([CH]c2ccccc2)O1 + [H] (hydrogen atom) | 90.8 |
| C-H | CC(C)C1CCCC(Cc2[c]cccc2)O1 + [H] (hydrogen atom) | 113.1 |
| C-H | CC(C)C1CCCC(Cc2c[c]ccc2)O1 + [H] (hydrogen atom) | 112.8 |
| C-H | CC(C)C1CCCC(Cc2cc[c]cc2)O1 + [H] (hydrogen atom) | 113.2 |

## CC(C)C1CCCC(Cl)O1

| bond | radicals formed | bond dissociation enthalpy (kcal/mol) |
| --- | --- | --- |
| C-C | [CH3] (methyl radical) + C[CH]C1CCCC(Cl)O1 | 89.0 |
| C-C | C[CH]C (isopropyl radical) + ClC1CCC[CH]O1 | 87.6 |
| C-Cl | CC(C)C1CCC[CH]O1 + [Cl] (chlorine atom) | 85.2 |
| C-H | [CH2]C(C)C1CCCC(Cl)O1 + [H] (hydrogen atom) | 101.5 |
| C-H | C[C](C)C1CCCC(Cl)O1 + [H] (hydrogen atom) | 97.4 |
| C-H | CC(C)[C]1CCCC(Cl)O1 + [H] (hydrogen atom) | 96.2 |
| C-H | CC(C)C1[CH]CCC(Cl)O1 + [H] (hydrogen atom) | 99.8 |
| C-H | CC(C)C1C[CH]CC(Cl)O1 + [H] (hydrogen atom) | 99.3 |
| C-H | CC(C)C1CCC[C](Cl)O1 + [H] (hydrogen atom) | 96.4 |